**Heats of reaction (computed, gas phase, 298.15 K, from a machine-learned potential, ±1.8 kJ/mol)**

reaction	type	reaction enthalpy (kJ/mol)
C=CCOO + Cl (hydrogen chloride) = CC(Cl)COO	addition of hydrogen chloride to the C=C bond	-76
C=CCOO + CSC (dimethyl sulfide) = C=CCO (allyl alcohol) + CS(C)=O (dimethyl sulfoxide)	oxidation of dimethyl sulfide by the hydroperoxide	-189
C=CCOO + O (water) = OCCCOO	addition of water to the C=C bond	-47
C=CCOO + [H][H] (hydrogen) = CCCOO	hydrogenation of the C=C bond	-130
C=CCOO + Cl (hydrogen chloride) = OOCCCCl	addition of hydrogen chloride to the C=C bond	-68
C=CCOO + C (methane) = C=C (ethylene) + CCOO	exchange of groups with methane	17
C=CCOO + C (methane) = C=CC (propene) + COO (methyl hydroperoxide)	exchange of groups with methane	18
C=CCOO + [H][H] (hydrogen) = C=CCO (allyl alcohol) + O (water)	reduction of the hydroperoxide with hydrogen	-316